**Enthalpies of isomers (computed, gas phase, 298.15 K)**

**C17H25F3NP (±0.014 eV)**

| isomer | enthalpy above the lowest of these (eV) |
| --- | --- |
| FC(F)(F)C[P@@](CCCC[C@H]1CCCCN1)c1ccccc1 | 0.083 |
| FC(F)(F)C[P@@](CCCC[C@@H]1CCCCN1)c1ccccc1 | 0.000 |

**C6H11NOS (±0.008 eV)**

| isomer | enthalpy above the lowest of these (eV) |
| --- | --- |
| O/N=C\C1CCSCC1 | 0.036 |
| O/N=C/C1CCSCC1 | 0.000 |

**C15H24N2O4S (±0.014 eV)**

| isomer | enthalpy above the lowest of these (eV) |
| --- | --- |
| CC(=O)N[C@@H]1O[C@@H](OC[C@@H]2SCC[C@@H]3CC[C@H]32)C[C@H]1/C=N/O | 0.129 |
| CC(=O)N[C@@H]1O[C@@H](OC[C@@H]2SCC[C@@H]3CC[C@H]32)C[C@H]1/C=N\O | 0.115 |
| CC(=O)N[C@@H]1O[C@@H](OC[C@@H]2SCC[C@H]3CC[C@H]32)C[C@@H]1/C=N/O | 0.003 |
| CC(=O)N[C@@H]1O[C@@H](OC[C@H]2SCC[C@@H]3CC[C@@H]32)C[C@@H]1/C=N\O | 0.000 |

**C6H10OS (±0.016 eV)**

| isomer | enthalpy above the lowest of these (eV) |
| --- | --- |
| CC[C@@H](C=O)/C=C\S | 0.252 |
| CC(=O)C/C=C/CS | 0.025 |
| CSC/C=C/C(C)=O | 0.000 |

**C7H12N2O3 (±0.01 eV)**

| isomer | enthalpy above the lowest of these (eV) |
| --- | --- |
| CN(C)CC(=O)/C=C/C[N+](=O)[O-] | 0.019 |
| CN(C)CC(=O)/C=C\C[N+](=O)[O-] | 0.000 |

**C12H13BrO2 (±0.03 eV)**

| isomer | enthalpy above the lowest of these (eV) |
| --- | --- |
| C=C(CO/C=C\Br)c1ccc(OC)cc1 | 1.770 |
| C=C(Br)CO/C=C\c1ccc(OC)cc1 | 1.640 |
| C=C[C@@H](Br)OC/C=C/Oc1ccccc1 | 1.598 |
| C=C[C@@H](Br)OC(=O)CCc1ccccc1 | 0.000 |